Enthalpies of isomers (calculated, isolated molecules, 298.15 K):

C6H10Si (±0.17 kcal/mol):

isomer: ΔH relative to the lowest isomer listed (kcal/mol)
- CC#C/C=C/C[SiH3]: 1.2
- CC#C/C=C\C[SiH3]: 0.0

C6H15N3 (±0.4 kcal/mol):

- NN[C@@H]1CCCCCN1: 16.3
- NC[C@@H]1CCN(CN)C1: 0.0

C15H22N2O2 (±0.3 kcal/mol):

- N[C@@H]1CCC[C@H](CC[C@@H](C(=O)O)c2cccnc2)C1: 0.0
- N[C@@H]1CCC[C@@H](CC[C@@H](C(=O)O)c2cccnc2)C1: 1.5
- N[C@@H]1CCC[C@H](CC[C@H](C(=O)O)c2cccnc2)C1: 1.2

C16H24F2N4O (±1 kcal/mol):

- C[C@@H]1C[C@@]2(Cc3ccnc(N(C)C)c3)N[C@@]2(N(C)CC(F)F)O1: 16.0
- C[C@@H](Cc1cnn(CC(=O)N[C@H]2CC[C@@H]3CC[C@@H]32)n1)CC(F)F: 0.0
- CO[C@@]12CCC[C@]1(C(F)F)CCN(CCCc1cncnn1)C2: 24.5

C11H13ClO2S (±0.2 kcal/mol):

- CS(=O)(=O)[C@@H]1Cc2ccccc2[C@H](Cl)C1: 2.1
- CS(=O)(=O)[C@@H]1Cc2ccccc2[C@@H](Cl)C1: 0.0

C4H12O2SSi (±0.4 kcal/mol):

- CS[C@@H](O)[C@H](O)C[SiH3]: 0.0
- C[S@@](=O)C[SiH2]CCO: 5.5

C13H20OSi (±0.2 kcal/mol):

- Cc1ccc(/C=C(/O)C[Si](C)(C)C)cc1: 1.7
- Cc1ccc(/C=C(\O)C[Si](C)(C)C)cc1: 0.0

C18H25NO2S2 (±0.3 kcal/mol):

- CS(=O)(=O)/C=C/c1ccccc1S[C@@H]1CC[C@H]2CNCCC[C@@H]21: 3.0
- CS(=O)(=O)/C=C/c1ccccc1S[C@@H]1CC[C@@H]2CNCCC[C@H]21: 1.6
- CS(=O)(=O)/C=C/c1ccccc1S[C@@H]1CC[C@H]2CNCCC[C@H]21: 0.0
- CS(=O)(=O)/C=C\c1ccccc1S[C@@H]1CC[C@@H]2CNCCC[C@@H]21: 7.5